Bond dissociation enthalpy by substituent, calculated (gas phase, 298.15 K, ±0.6 kcal/mol):

substituent	molecule	product	bond dissociation enthalpy (kcal/mol)
formyl	O=Cc1ccc2cccc(C=O)c2c1	O=Cc1ccc2[c]ccc(C=O)c2c1 + [H]	113.3
hydroxymethyl	O=Cc1ccc2cccc(CO)c2c1	O=Cc1ccc2[c]ccc(CO)c2c1 + [H]	113.4
aminomethyl	NCc1cccc2ccc(C=O)cc12	NCc1cc[c]c2ccc(C=O)cc12 + [H]	113.5
phenyl	O=Cc1ccc2cccc(-c3ccccc3)c2c1	O=Cc1ccc2[c]ccc(-c3ccccc3)c2c1 + [H]	113.5
isopropyl	CC(C)c1cccc2ccc(C=O)cc12	CC(C)c1cc[c]c2ccc(C=O)cc12 + [H]	113.5
vinyl	C=Cc1cccc2ccc(C=O)cc12	C=Cc1cc[c]c2ccc(C=O)cc12 + [H]	113.5
bromo	O=Cc1ccc2cccc(Br)c2c1	O=Cc1ccc2[c]ccc(Br)c2c1 + [H]	113.9
acetamido	CC(=O)Nc1cccc2ccc(C=O)cc12	CC(=O)Nc1cc[c]c2ccc(C=O)cc12 + [H]	113.9
methoxy	COc1cccc2ccc(C=O)cc12	COc1cc[c]c2ccc(C=O)cc12 + [H]	114.2
hydroxy	O=Cc1ccc2cccc(O)c2c1	O=Cc1ccc2[c]ccc(O)c2c1 + [H]	114.2
amino	Nc1cccc2ccc(C=O)cc12	Nc1cc[c]c2ccc(C=O)cc12 + [H]	114.2
fluoro	O=Cc1ccc2cccc(F)c2c1	O=Cc1ccc2[c]ccc(F)c2c1 + [H]	114.2

substituent	molecule	product	bond dissociation enthalpy (kcal/mol)
amino	CN(CC(C)(C)C)C(=O)CN	C[N]CC(C)(C)C + NC[C]=O	88.9
methyl	CCC(=O)N(C)CC(C)(C)C	CC[C]=O + C[N]CC(C)(C)C	89.0
isopropyl	CC(C)CC(=O)N(C)CC(C)(C)C	CC(C)C[C]=O + C[N]CC(C)(C)C	89.3
bromo	CN(CC(C)(C)C)C(=O)CBr	C[N]CC(C)(C)C + O=[C]CBr	89.3
vinyl	C=CCC(=O)N(C)CC(C)(C)C	C=CC[C]=O + C[N]CC(C)(C)C	89.3
fluoro	CN(CC(C)(C)C)C(=O)CF	C[N]CC(C)(C)C + O=[C]CF	89.5
acetoxy	CC(=O)OCC(=O)N(C)CC(C)(C)C	CC(=O)OC[C]=O + C[N]CC(C)(C)C	90.2
aminomethyl	CN(CC(C)(C)C)C(=O)CCN	C[N]CC(C)(C)C + NCC[C]=O	90.4
methylthio	CSCC(=O)N(C)CC(C)(C)C	CSC[C]=O + C[N]CC(C)(C)C	90.6
4-chlorophenyl	CN(CC(C)(C)C)C(=O)Cc1ccc(Cl)cc1	C[N]CC(C)(C)C + O=[C]Cc1ccc(Cl)cc1	90.9
acetyl	CC(=O)CC(=O)N(C)CC(C)(C)C	CC(=O)C[C]=O + C[N]CC(C)(C)C	91.6
hydroxy	CN(CC(C)(C)C)C(=O)CO	C[N]CC(C)(C)C + O=[C]CO	93.1

substituent	molecule	product	bond dissociation enthalpy (kcal/mol)
dimethylamino	CN(C)c1ccc2ccc(C(C)(C)C)nc2c1	CN(C)c1ccc2[c]cc(C(C)(C)C)nc2c1 + [H]	111.8
ethyl	CCc1ccc2ccc(C(C)(C)C)nc2c1	CCc1ccc2[c]cc(C(C)(C)C)nc2c1 + [H]	111.9
methoxy	COc1ccc2ccc(C(C)(C)C)nc2c1	COc1ccc2[c]cc(C(C)(C)C)nc2c1 + [H]	112.0
methyl	Cc1ccc2ccc(C(C)(C)C)nc2c1	Cc1ccc2[c]cc(C(C)(C)C)nc2c1 + [H]	112.0
aminomethyl	CC(C)(C)c1ccc2ccc(CN)cc2n1	CC(C)(C)c1c[c]c2ccc(CN)cc2n1 + [H]	112.0
H	CC(C)(C)c1ccc2ccccc2n1	CC(C)(C)c1c[c]c2ccccc2n1 + [H]	112.0
vinyl	C=Cc1ccc2ccc(C(C)(C)C)nc2c1	C=Cc1ccc2[c]cc(C(C)(C)C)nc2c1 + [H]	112.1
acetamido	CC(=O)Nc1ccc2ccc(C(C)(C)C)nc2c1	CC(=O)Nc1ccc2[c]cc(C(C)(C)C)nc2c1 + [H]	112.1
ethynyl	C#Cc1ccc2ccc(C(C)(C)C)nc2c1	C#Cc1ccc2[c]cc(C(C)(C)C)nc2c1 + [H]	112.2
acetyl	CC(=O)c1ccc2ccc(C(C)(C)C)nc2c1	CC(=O)c1ccc2[c]cc(C(C)(C)C)nc2c1 + [H]	112.3
carbamoyl	CC(C)(C)c1ccc2ccc(C(N)=O)cc2n1	CC(C)(C)c1c[c]c2ccc(C(N)=O)cc2n1 + [H]	112.3
nitro	CC(C)(C)c1ccc2ccc([N+](=O)[O-])cc2n1	CC(C)(C)c1c[c]c2ccc([N+](=O)[O-])cc2n1 + [H]	112.5